**Geometry and vibrations of C#C[C@@H]1c2ncsc2[C@H](CO)[C@@H]1C, C10H11NOS, computed (gas phase, Å, at the energy minimum)**

Harmonic vibrations (cm^-1): 64, 86, 100, 136, 152, 176, 235, 249, 276, 318, 331, 364, 400, 432, 480, 514, 554, 586, 624, 648, 652, 693, 736, 770, 808, 834, 856, 924, 963, 975, 1003, 1025, 1081, 1090, 1155, 1176, 1187, 1200, 1220, 1265, 1284, 1313, 1353, 1362, 1373, 1400, 1404, 1417, 1423, 1436, 1502, 1507, 1518, 1564, 2169, 3031, 3041, 3046, 3065, 3070, 3111, 3115, 3129, 3230, 3461, 3828
Zero-point energy: 499 kJ/mol
Entropy at 298.15 K (vibrations below 60 cm^-1 counted as 60): 456.1 J/(mol K)
Rotational constants (GHz): 0.962, 0.676, 0.502

24
C#C[C@@H]1c2ncsc2[C@H](CO)[C@@H]1C
H -2.000 1.244 0.889
C -2.242 -1.937 0.767
O 2.543 -1.194 -1.154
H 0.183 1.828 1.294
N -1.816 1.058 -2.038
C -1.817 -0.817 0.635
S 0.626 1.086 -2.889
C -1.285 0.537 0.467
C 1.659 -0.977 -0.068
H 0.805 -1.658 -0.112
H 2.230 -1.204 0.830
C 1.170 0.470 -0.017
H -1.501 1.414 -4.087
H 2.027 -1.200 -1.964
C 0.359 0.021 2.415
C 0.353 0.813 -1.223
C -0.984 0.834 -0.978
H -2.629 -2.920 0.877
C 0.127 0.754 1.107
H 1.353 0.239 2.805
H 0.262 -1.056 2.296
C -1.092 1.210 -3.110
H 2.042 1.116 0.100
H -0.370 0.337 3.161